Bonds broken and formed, computed (gas phase, 298.15 K, bond dissociation enthalpies in kJ/mol, ±2 kJ/mol)

O=C(CF)N=Cc1ccc(C(F)(F)F)cc1 + chlorine, ClCl -> O=C(CF)N=Cc1ccc(C(F)(F)F)cc1Cl + hydrogen chloride, Cl
Broken: C-H in O=C(CF)N=Cc1ccc(C(F)(F)F)cc1 477.5, Cl-Cl in chlorine, ClCl 242.0
Formed: C-Cl in O=C(CF)N=Cc1ccc(C(F)(F)F)cc1Cl 401.3, H-Cl in hydrogen chloride, Cl 431.1
ΔH = 719.5 - 832.4 = -112.9 kJ/mol

C=CC(O)C(=O)O + methane, C -> CC=CC(O)C(=O)O + hydrogen, [H][H]
Broken: C-H in C=CC(O)C(=O)O 469.0, C-H in methane, C 438.0
Formed: C-C in CC=CC(O)C(=O)O 429.7, H-H in hydrogen, [H][H] 435.4
ΔH = 907.0 - 865.1 = 41.9 kJ/mol

CSC=CC(C=O)CF + methane, C -> CC=CSC + O=CCCF
Broken: C-C in CSC=CC(C=O)CF 390.1, C-H in methane, C 438.0
Formed: C-C in CC=CSC 425.7, C-H in O=CCCF 386.8
ΔH = 828.1 - 812.5 = 15.6 kJ/mol